Bond lengths and angles of CS(=O)(=O)C=C=CCC#N (computed, gas phase, atoms numbered as in the SMILES, hydrogens last)

{"bond": "C1-S2", "length_angstrom": 1.764}
{"bond": "S2=O3", "length_angstrom": 1.432}
{"bond": "S2=O4", "length_angstrom": 1.430}
{"bond": "S2-C5", "length_angstrom": 1.772}
{"bond": "C5=C6", "length_angstrom": 1.303}
{"bond": "C6=C7", "length_angstrom": 1.304}
{"bond": "C7-C8", "length_angstrom": 1.510}
{"bond": "C8-C9", "length_angstrom": 1.462}
{"bond": "C9#N10", "length_angstrom": 1.156}

{"angle": "C1-S2-O3", "value_degrees": 108.5}
{"angle": "C1-S2-O4", "value_degrees": 108.4}
{"angle": "C1-S2-C5", "value_degrees": 102.1}
{"angle": "O3-S2-O4", "value_degrees": 120.8}
{"angle": "O3-S2-C5", "value_degrees": 107.2}
{"angle": "O4-S2-C5", "value_degrees": 108.3}
{"angle": "S2-C5-C6", "value_degrees": 118.8}
{"angle": "C5-C6-C7", "value_degrees": 174.7}
{"angle": "C6-C7-C8", "value_degrees": 122.8}
{"angle": "C7-C8-C9", "value_degrees": 111.9}
{"angle": "C8-C9-N10", "value_degrees": 177.6}